## Conformers (calculated, isolated molecules, atoms numbered as in the SMILES, hydrogens last, machine-learned potential, ±0.004 eV)

### [SiH3]c1ccc(-c2ccncc2)o1

conformer,shape,relative energy (eV)
1,C4-C5-C6-C7 -180°,0.000
2,C4-C5-C6-C7 0°,0.046

### CC(=O)OCC[C@H]1c2nncnc2[C@@H](CN)C[C@@H]1NO

conformer,shape,relative energy (eV)
1,C1-C2-O4-C5 179°; C2-O4-C5-C6 82°; O4-C5-C6-C7 63°; C5-C6-C7-C8 77°; C13-C14-C15-N16 58°,0.000
2,C1-C2-O4-C5 176°; C2-O4-C5-C6 179°; O4-C5-C6-C7 61°; C5-C6-C7-C8 70°; C13-C14-C15-N16 -74°,0.014
3,C1-C2-O4-C5 -179°; C2-O4-C5-C6 78°; O4-C5-C6-C7 72°; C5-C6-C7-C8 175°; C13-C14-C15-N16 -173°,0.014
4,C1-C2-O4-C5 -180°; C2-O4-C5-C6 83°; O4-C5-C6-C7 174°; C5-C6-C7-C8 -66°; C13-C14-C15-N16 -174°,0.069
5,C1-C2-O4-C5 179°; C2-O4-C5-C6 -79°; O4-C5-C6-C7 174°; C5-C6-C7-C8 79°; C13-C14-C15-N16 -68°,0.072

### CC(=O)N[C@H]1N[C@H]1P(C)C

conformer,shape,relative energy (eV)
1,C1-C2-N4-C5 171°; C2-N4-C5-N6 -143°; N6-C7-P8-C9 175°,0.000
2,C1-C2-N4-C5 171°; C2-N4-C5-N6 -144°; N6-C7-P8-C9 173°,0.004
3,C1-C2-N4-C5 179°; C2-N4-C5-N6 122°; N6-C7-P8-C9 -86°,0.081
4,C1-C2-N4-C5 179°; C2-N4-C5-N6 118°; N6-C7-P8-C9 175°,0.084

### CC(=O)N[C@H]1N[C@@H]1P(C)C

conformer,shape,relative energy (eV)
1,C1-C2-N4-C5 175°; C2-N4-C5-N6 -152°; N6-C7-P8-C9 98°,0.000
2,C1-C2-N4-C5 180°; C2-N4-C5-N6 -156°; N6-C7-P8-C9 -160°,0.000
3,C1-C2-N4-C5 -179°; C2-N4-C5-N6 173°; N6-C7-P8-C9 55°,0.100
4,C1-C2-N4-C5 -4°; C2-N4-C5-N6 -153°; N6-C7-P8-C9 90°,0.112
5,C1-C2-N4-C5 1°; C2-N4-C5-N6 73°; N6-C7-P8-C9 91°,0.124

### COC(=O)n1ncnc1Oc1cncc(C(C)=O)c1

conformer,shape,relative energy (eV)
1,C1-O2-C3-O4 0°; O2-C3-N5-N6 1°; N8-C9-O10-C11 -7°; C9-O10-C11-C12 136°; C14-C15-C16-C17 -1°,0.000
2,C1-O2-C3-O4 0°; O2-C3-N5-N6 2°; N8-C9-O10-C11 -7°; C9-O10-C11-C12 129°; C14-C15-C16-C17 -1°,0.001
3,C1-O2-C3-O4 0°; O2-C3-N5-N6 1°; N8-C9-O10-C11 -2°; C9-O10-C11-C12 -63°; C14-C15-C16-C17 1°,0.008
4,C1-O2-C3-O4 0°; O2-C3-N5-N6 -1°; N8-C9-O10-C11 1°; C9-O10-C11-C12 -141°; C14-C15-C16-C17 177°,0.017
5,C1-O2-C3-O4 0°; O2-C3-N5-N6 -1°; N8-C9-O10-C11 0°; C9-O10-C11-C12 -176°; C14-C15-C16-C17 -179°,0.018

### CONC(=O)NCCO

conformer,shape,relative energy (eV)
1,C1-O2-N3-C4 -126°; O2-N3-C4-O5 -161°; N3-C4-N6-C7 -176°; C4-N6-C7-C8 -68°; N6-C7-C8-O9 86°; hydrogen bond O9-H···O5 1.87 Å,0.000
2,C1-O2-N3-C4 -125°; O2-N3-C4-O5 -160°; N3-C4-N6-C7 -177°; C4-N6-C7-C8 -83°; N6-C7-C8-O9 -61°,0.053
3,C1-O2-N3-C4 122°; O2-N3-C4-O5 161°; N3-C4-N6-C7 179°; C4-N6-C7-C8 145°; N6-C7-C8-O9 60°,0.058
4,C1-O2-N3-C4 -123°; O2-N3-C4-O5 -161°; N3-C4-N6-C7 -175°; C4-N6-C7-C8 -139°; N6-C7-C8-O9 62°,0.096
5,C1-O2-N3-C4 123°; O2-N3-C4-O5 162°; N3-C4-N6-C7 -179°; C4-N6-C7-C8 -77°; N6-C7-C8-O9 -176°,0.117